Conformers, calculated (isolated molecules, atoms numbered as in the SMILES, hydrogens last, ±0.1 kcal/mol):

CC(C)(C)c1cccc2cccnc12:

| conformer | shape | ΔE (kcal/mol) |
| --- | --- | --- |
| 1 | C1-C2-C5-C6 -119° | 0.00 |
| 2 | C1-C2-C5-C6 180° | 4.84 |

CC(C)(C)c1cccc2cnccc12:

| conformer | shape | ΔE (kcal/mol) |
| --- | --- | --- |
| 1 | C1-C2-C5-C6 118° | 0.00 |
| 2 | C1-C2-C5-C6 60° | 4.29 |

CC(C)(C)c1cccc2nnc(/C=N\O)nc12:

| conformer | shape | ΔE (kcal/mol) |
| --- | --- | --- |
| 1 | C1-C2-C5-C6 118°; N11-C12-C13-N14 0°; C13-N14-O15-H31 0°; hydrogen bond O15-H···N11 1.77 Å | 0.00 |
| 2 | C1-C2-C5-C6 0°; N11-C12-C13-N14 180°; C13-N14-O15-H31 0°; hydrogen bond O15-H···N16 1.77 Å | 0.19 |
| 3 | C1-C2-C5-C6 120°; N11-C12-C13-N14 -180°; C13-N14-O15-H31 -180° | 2.33 |
| 4 | C1-C2-C5-C6 -180°; N11-C12-C13-N14 180°; C13-N14-O15-H31 0°; hydrogen bond O15-H···N16 1.78 Å | 4.15 |
| 5 | C1-C2-C5-C6 119°; N11-C12-C13-N14 0°; C13-N14-O15-H31 180° | 4.75 |